Computed conformers (gas phase, atoms numbered as in the SMILES, hydrogens last, ±0.004 eV):

C=C/C=C(\C(=O)S)[Si](C)(C)C:

conformer	shape	relative energy (eV)
1	C1-C2-C3-C4 180°; C3-C4-C5-O6 121°; C4-C5-S7-H16 -175°; C3-C4-Si8-C9 135°	0.000
2	C1-C2-C3-C4 -179°; C3-C4-C5-O6 -106°; C4-C5-S7-H16 -6°; C3-C4-Si8-C9 -64°	0.073
3	C1-C2-C3-C4 39°; C3-C4-C5-O6 -113°; C4-C5-S7-H16 176°; C3-C4-Si8-C9 -133°	0.127
4	C1-C2-C3-C4 -35°; C3-C4-C5-O6 111°; C4-C5-S7-H16 7°; C3-C4-Si8-C9 -109°	0.155
5	C1-C2-C3-C4 39°; C3-C4-C5-O6 71°; C4-C5-S7-H16 -175°; C3-C4-Si8-C9 -140°	0.198

C=C[C@H](CO)O/C=C/F:

conformer	shape	relative energy (eV)
1	C1-C2-C3-C4 -104°; C2-C3-C4-O5 -180°; C3-C4-O5-H16 54°; C2-C3-O6-C7 -76°; C3-O6-C7-C8 4°	0.000
2	C1-C2-C3-C4 -118°; C2-C3-C4-O5 180°; C3-C4-O5-H16 53°; C2-C3-O6-C7 -71°; C3-O6-C7-C8 -174°	0.028
3	C1-C2-C3-C4 -124°; C2-C3-C4-O5 -61°; C3-C4-O5-H16 -57°; C2-C3-O6-C7 -66°; C3-O6-C7-C8 -142°	0.038
4	C1-C2-C3-C4 -111°; C2-C3-C4-O5 -61°; C3-C4-O5-H16 -58°; C2-C3-O6-C7 -74°; C3-O6-C7-C8 1°	0.042
5	C1-C2-C3-C4 -102°; C2-C3-C4-O5 70°; C3-C4-O5-H16 -58°; C2-C3-O6-C7 -159°; C3-O6-C7-C8 -2°	0.095

C=C[C@H](CO)O/C=C\F:

conformer	shape	relative energy (eV)
1	C1-C2-C3-C4 -118°; C2-C3-C4-O5 -179°; C3-C4-O5-H16 54°; C2-C3-O6-C7 -70°; C3-O6-C7-C8 -162°	0.000
2	C1-C2-C3-C4 -124°; C2-C3-C4-O5 -60°; C3-C4-O5-H16 -59°; C2-C3-O6-C7 -65°; C3-O6-C7-C8 -167°	0.027
3	C1-C2-C3-C4 -123°; C2-C3-C4-O5 -59°; C3-C4-O5-H16 -58°; C2-C3-O6-C7 -63°; C3-O6-C7-C8 -30°	0.057
4	C1-C2-C3-C4 -108°; C2-C3-C4-O5 65°; C3-C4-O5-H16 -59°; C2-C3-O6-C7 -67°; C3-O6-C7-C8 -171°	0.073
5	C1-C2-C3-C4 -119°; C2-C3-C4-O5 -61°; C3-C4-O5-H16 -54°; C2-C3-O6-C7 -163°; C3-O6-C7-C8 -139°	0.083

COc1ccc(N(Br)C(=O)O)cc1:

conformer	shape	relative energy (eV)
1	C1-O2-C3-C4 180°; C5-C6-N7-Br8 -82°; C6-N7-C9-O10 -169°; N7-C9-O11-H19 178°	0.000
2	C1-O2-C3-C4 -180°; C5-C6-N7-Br8 -78°; C6-N7-C9-O10 178°; N7-C9-O11-H19 -179°	0.003
3	C1-O2-C3-C4 180°; C5-C6-N7-Br8 71°; C6-N7-C9-O10 9°; N7-C9-O11-H19 -178°	0.005
4	C1-O2-C3-C4 179°; C5-C6-N7-Br8 98°; C6-N7-C9-O10 -13°; N7-C9-O11-H19 177°	0.006